Enthalpies of homolysis (calculated, gas phase, 298.15 K, ±0.5 kcal/mol):

CSCC(Cl)[N+](=O)[O-]:

bond: radicals formed | enthalpy of homolysis (kcal/mol)
C-H: [CH2]SCC(Cl)[N+](=O)[O-] + hydrogen atom, [H] | 94.7
C-H: CSC[C](Cl)[N+](=O)[O-] + hydrogen atom, [H] | 92.7
C-H: CS[CH]C(Cl)[N+](=O)[O-] + hydrogen atom, [H] | 92.6
C-C: [CH2]SC + O=[N+]([O-])[CH]Cl | 78.9
C-Cl: CSC[CH][N+](=O)[O-] + chlorine atom, [Cl] | 75.3
C-S: methyl radical, [CH3] + O=[N+]([O-])C(Cl)C[S] | 74.8
C-S: C[S] + [CH2]C(Cl)[N+](=O)[O-] | 73.7
C-N: CSC[CH]Cl + O=[N+][O-] | 53.4

CC(F)Cl:

C-F: C[CH]Cl + fluorine atom, [F] | 112.1
C-H: [CH2]C(F)Cl + hydrogen atom, [H] | 103.1
C-H: C[C](F)Cl + hydrogen atom, [H] | 98.1
C-C: methyl radical, [CH3] + F[CH]Cl | 93.1
C-Cl: C[CH]F + chlorine atom, [Cl] | 85.5

O=C(O)c1ccc(F)s1:

C-F: O=C(O)c1cc[c]s1 + fluorine atom, [F] | 124.1
C-H: O=C(O)c1c[c]c(F)s1 + hydrogen atom, [H] | 118.1
C-H: O=C(O)c1[c]cc(F)s1 + hydrogen atom, [H] | 116.8
C-C: O=[C]O + Fc1cc[c]s1 | 112.1
O-H: [O]C(=O)c1ccc(F)s1 + hydrogen atom, [H] | 110.8
C-O: O=[C]c1ccc(F)s1 + hydroxyl radical, [OH] | 107.8